Computed reaction enthalpies from bond strengths (isolated molecules, 298.15 K, bond dissociation enthalpies in kcal/mol, from a machine-learned potential, ±0.6 kcal/mol):

CS(=O)(=O)COC(=O)C(N)F + hydrogen peroxide, OO -> CS(=O)(=O)COC(=O)O + NC(O)F: ΔH -76.0 kcal/mol
  broken: C-C in CS(=O)(=O)COC(=O)C(N)F 90.8, O-O in hydrogen peroxide, OO 50.1
  formed: C-O in CS(=O)(=O)COC(=O)O 112.3, C-O in NC(O)F 104.6